## Computed bonds broken and formed (isolated molecules, 298.15 K, bond dissociation enthalpies in kcal/mol, from a machine-learned potential, ±0.5 kcal/mol)

O=CC1CCN(F)C(=O)C1 + S → O=CC1CCN(S)C(=O)C1 + F: ΔH -42.7 kcal/mol
  broken: N-F in O=CC1CCN(F)C(=O)C1 71.6, S-H in S 90.9
  formed: N-S in O=CC1CCN(S)C(=O)C1 68.9, F-H in F 136.3

O=CN1CCC(Cl)CC1=O + F → O=CN1CCC(F)CC1=O + Cl: ΔH 3.4 kcal/mol
  broken: C-Cl in O=CN1CCC(Cl)CC1=O 83.0, F-H in F 136.3
  formed: C-F in O=CN1CCC(F)CC1=O 112.9, Cl-H in Cl 103.0